**Geometry of C=C([C@H]1CCCCS1)N(C)C, C9H17NS (calculated, isolated molecules, Å, at the energy minimum)**

Rotational constants (GHz): 1.846, 0.590, 0.533

28
C=C([C@H]1CCCCS1)N(C)C C9H17NS
H -0.363 1.657 3.234
N 0.199 -0.768 -2.088
H -1.414 -1.614 -1.025
C 1.159 0.443 1.215
H 1.257 1.529 1.186
H -1.753 -0.920 2.366
H 1.034 2.264 -0.822
H -0.567 0.219 4.231
C 0.615 -0.526 -3.452
H -1.025 -2.383 -2.567
C 0.065 0.003 0.245
H 0.521 -1.455 -4.011
H -0.048 -1.079 0.346
S -1.532 0.765 0.673
C 0.869 -0.008 2.644
H 1.069 1.761 -2.594
H 0.814 -1.102 2.668
H 2.106 0.018 0.877
H 1.703 0.275 3.287
H 0.004 0.240 -3.949
H 1.655 -0.208 -3.472
C 0.372 0.308 -1.205
H -2.554 0.594 2.781
H -1.875 -0.823 -2.531
C -1.638 0.166 2.377
C -0.427 0.567 3.205
C -1.099 -1.430 -2.047
C 0.852 1.508 -1.569